Relaxed molecules, calculated positions (Å). Atoms in the order of the SMILES, hydrogens last

CC#CC(=C=O)CS:

atom x y z
C1 -2.561 -1.023 0.935
C2 -1.198 -0.727 0.509
C3 -0.064 -0.502 0.152
C4 1.249 -0.149 -0.261
C5 2.085 -1.092 -0.666
O6 2.840 -1.899 -1.018
C7 1.691 1.291 -0.289
S8 0.837 2.294 -1.542
H9 -2.645 -1.009 2.019
H10 -3.258 -0.291 0.528
H11 -2.863 -2.007 0.581
H12 1.536 1.738 0.691
H13 2.749 1.366 -0.531
H14 -0.398 2.010 -1.110

Angles: C1–C2–C3 179°, C2–C3–C4 176°, C3–C4–C5 120°, C3–C4–C7 121°, C5–C4–C7 119°, C4–C5–O6 179°, C4–C7–S8 114°

COC(=O)C(=O)CCC(=O)P(C)C:

atom x y z
C1 -2.937 -0.839 -3.675
O2 -1.996 -0.894 -2.594
C3 -2.319 -0.140 -1.553
O4 -3.305 0.548 -1.465
C5 -1.285 -0.237 -0.423
O6 -0.376 -1.026 -0.480
C7 -1.524 0.695 0.733
C8 -0.413 0.588 1.756
C9 0.915 1.063 1.189
O10 0.952 1.832 0.250
P11 2.459 0.535 2.069
C12 2.273 -1.291 1.930
C13 3.645 0.870 0.719
H14 -2.530 -1.485 -4.443
H15 -3.032 0.181 -4.036
H16 -3.909 -1.195 -3.343
H17 -1.607 1.707 0.338
H18 -2.499 0.457 1.163
H19 -0.311 -0.434 2.121
H20 -0.630 1.217 2.623
H21 1.596 -1.661 2.697
H22 1.911 -1.598 0.950
H23 3.250 -1.738 2.111
H24 3.695 1.943 0.551
H25 3.346 0.383 -0.209
H26 4.630 0.517 1.021

Angles: C1–O2–C3 114°, O2–C3–O4 126°, O2–C3–C5 112°, O4–C3–C5 122°, C3–C5–O6 121°, C3–C5–C7 115°, O6–C5–C7 124°, C5–C7–C8 111°, C7–C8–C9 112°, C8–C9–O10 121°, C8–C9–P11 117°, O10–C9–P11 121°, C9–P11–C12 99°, C9–P11–C13 98°, C12–P11–C13 101°

COC(N)(CO)OC:

atom x y z
C1 -1.923 0.246 1.102
O2 -0.764 0.884 0.591
C3 -0.058 0.144 -0.379
N4 -0.786 -0.129 -1.591
C5 1.135 1.029 -0.729
O6 1.991 0.384 -1.637
O7 0.290 -1.123 0.089
C8 1.238 -1.131 1.143
H9 -2.351 0.931 1.827
H10 -1.676 -0.697 1.588
H11 -2.656 0.059 0.315
H12 -1.340 -0.968 -1.490
H13 -1.385 0.649 -1.827
H14 1.704 1.265 0.166
H15 0.736 1.966 -1.131
H16 1.414 -0.046 -2.277
H17 1.251 -2.145 1.531
H18 2.230 -0.875 0.771
H19 0.949 -0.442 1.937

Angles: C1–O2–C3 115°, O2–C3–N4 115°, O2–C3–C5 104°, O2–C3–O7 112°, N4–C3–C5 108°, N4–C3–O7 104°, C5–C3–O7 114°, C3–C5–O6 111°, C3–O7–C8 115°

C=C(CO/C=C/F)C(F)(F)F:

atom x y z
C1 0.724 2.085 0.481
C2 0.405 0.861 0.887
C3 -0.071 -0.240 -0.012
O4 -0.120 0.243 -1.336
C5 -0.548 -0.651 -2.262
C6 -0.909 -1.912 -2.039
F7 -1.312 -2.663 -3.083
C8 0.500 0.474 2.331
F9 1.340 -0.561 2.498
F10 -0.692 0.074 2.804
F11 0.927 1.463 3.111
H12 0.649 2.346 -0.562
H13 1.060 2.830 1.185
H14 -1.065 -0.577 0.302
H15 0.610 -1.095 0.051
H16 -0.574 -0.236 -3.257
H17 -0.924 -2.441 -1.101

Angles: C1–C2–C3 125°, C1–C2–C8 121°, C3–C2–C8 114°, C2–C3–O4 109°, C3–O4–C5 115°, O4–C5–C6 127°, C5–C6–F7 119°, C2–C8–F9 111°, C2–C8–F10 111°, C2–C8–F11 113°, F9–C8–F10 106°, F9–C8–F11 107°, F10–C8–F11 107°

C=C[C@@H](C#N)C[C@H](C=C)Oc1ccccc1:

atom x y z
C1 0.720 -2.604 -0.806
C2 -0.604 -2.603 -0.942
C3 -1.352 -1.526 -1.683
C4 -2.290 -2.123 -2.640
N5 -3.050 -2.596 -3.373
C6 -2.127 -0.595 -0.733
C7 -1.203 0.121 0.241
C8 -1.967 1.095 1.083
C9 -2.243 0.902 2.370
O10 -0.233 0.783 -0.569
C11 0.973 1.109 -0.019
C12 1.290 0.982 1.330
C13 2.570 1.330 1.763
C14 3.523 1.804 0.874
C15 3.190 1.936 -0.472
C16 1.924 1.592 -0.919
H17 1.223 -3.378 -0.246
H18 1.332 -1.828 -1.248
H19 -1.205 -3.384 -0.490
H20 -0.640 -0.922 -2.244
H21 -2.672 0.143 -1.323
H22 -2.861 -1.167 -0.162
H23 -0.703 -0.619 0.873
H24 -2.324 1.979 0.565
H25 -1.886 0.025 2.895
H26 -2.834 1.609 2.933
H27 0.560 0.639 2.044
H28 2.811 1.231 2.813
H29 4.509 2.071 1.223
H30 3.921 2.304 -1.178
H31 1.651 1.686 -1.960

Angles: C1–C2–C3 123°, C2–C3–C4 110°, C2–C3–C6 112°, C4–C3–C6 109°, C3–C4–N5 179°, C3–C6–C7 112°, C6–C7–C8 111°, C6–C7–O10 106°, C8–C7–O10 111°, C7–C8–C9 124°, C7–O10–C11 119°, O10–C11–C12 125°, O10–C11–C16 115°, C12–C11–C16 120°, C11–C12–C13 119°, C12–C13–C14 121°, C13–C14–C15 119°, C14–C15–C16 120°, C11–C16–C15 120°

Cc1ccc(-c2ncccc2CN)cc1:

atom x y z
C1 3.800 1.779 1.995
C2 2.661 1.067 1.320
C3 2.905 0.103 0.340
C4 1.862 -0.581 -0.265
C5 0.535 -0.305 0.080
C6 -0.550 -1.065 -0.586
N7 -0.282 -2.367 -0.786
C8 -1.196 -3.129 -1.379
C9 -2.422 -2.651 -1.821
C10 -2.682 -1.301 -1.650
C11 -1.750 -0.476 -1.026
C12 -2.078 0.986 -0.894
N13 -2.835 1.236 0.339
C14 0.284 0.652 1.062
C15 1.339 1.325 1.672
H16 4.256 1.145 2.756
H17 3.461 2.692 2.481
H18 4.577 2.040 1.279
H19 3.925 -0.113 0.049
H20 2.062 -1.337 -1.010
H21 -0.931 -4.172 -1.510
H22 -3.132 -3.309 -2.300
H23 -3.607 -0.871 -2.015
H24 -2.622 1.289 -1.795
H25 -1.162 1.573 -0.853
H26 -3.132 2.204 0.373
H27 -3.674 0.671 0.346
H28 -0.734 0.858 1.364
H29 1.127 2.059 2.439

Angles: C1–C2–C3 121°, C1–C2–C15 121°, C3–C2–C15 118°, C2–C3–C4 121°, C3–C4–C5 121°, C4–C5–C6 119°, C4–C5–C14 119°, C6–C5–C14 122°, C5–C6–N7 115°, C5–C6–C11 123°, N7–C6–C11 122°, C6–N7–C8 119°, N7–C8–C9 123°, C8–C9–C10 118°, C9–C10–C11 120°, C6–C11–C10 118°, C6–C11–C12 124°, C10–C11–C12 118°, C11–C12–N13 111°, C5–C14–C15 120°, C2–C15–C14 121°

O=CC[C@@H](CCCO)B(O)O:

atom x y z
O1 0.865 1.385 -2.730
C2 -0.307 1.172 -2.525
C3 -0.820 0.372 -1.365
C4 0.292 -0.131 -0.456
C5 -0.253 -0.987 0.701
C6 -1.220 -0.266 1.640
C7 -0.650 1.002 2.238
O8 0.579 0.677 2.877
B9 1.350 -0.982 -1.264
O10 0.899 -1.783 -2.273
O11 2.676 -1.047 -0.943
H12 -1.072 1.578 -3.210
H13 -1.394 -0.464 -1.781
H14 -1.548 0.999 -0.840
H15 0.809 0.734 -0.030
H16 0.586 -1.355 1.293
H17 -0.756 -1.865 0.288
H18 -2.146 -0.011 1.122
H19 -1.489 -0.943 2.453
H20 -1.358 1.420 2.957
H21 -0.483 1.752 1.457
H22 0.908 1.462 3.318
H23 1.614 -2.277 -2.679
H24 2.918 -0.442 -0.243

Angles: O1–C2–C3 124°, C2–C3–C4 113°, C3–C4–C5 112°, C3–C4–B9 111°, C5–C4–B9 109°, C4–C5–C6 115°, C5–C6–C7 114°, C6–C7–O8 108°, C4–B9–O10 118°, C4–B9–O11 124°, O10–B9–O11 118°

N#Cc1ccc(/C=C(/O)C[SiH3])cc1:

atom x y z
N1 -5.463 -1.445 0.514
C2 -4.329 -1.325 0.313
C3 -2.924 -1.178 0.066
C4 -2.125 -2.306 -0.128
C5 -0.769 -2.154 -0.360
C6 -0.172 -0.886 -0.398
C7 1.269 -0.795 -0.643
C8 2.136 0.065 -0.080
O9 3.467 0.041 -0.384
C10 1.861 1.116 0.936
Si11 1.957 2.866 0.245
C12 -0.996 0.234 -0.234
C13 -2.355 0.094 0.004
H14 -2.570 -3.290 -0.091
H15 -0.152 -3.032 -0.505
H16 1.682 -1.552 -1.305
H17 3.625 -0.626 -1.058
H18 2.618 1.030 1.719
H19 0.886 0.961 1.395
H20 0.956 3.025 -0.829
H21 1.653 3.823 1.327
H22 3.298 3.142 -0.297
H23 -0.578 1.225 -0.331
H24 -2.980 0.966 0.127

Angles: N1–C2–C3 180°, C2–C3–C4 120°, C2–C3–C13 120°, C4–C3–C13 120°, C3–C4–C5 120°, C4–C5–C6 121°, C5–C6–C7 119°, C5–C6–C12 118°, C7–C6–C12 123°, C6–C7–C8 127°, C7–C8–O9 122°, C7–C8–C10 128°, O9–C8–C10 110°, C8–C10–Si11 113°, C6–C12–C13 121°, C3–C13–C12 120°